## Isomers of C11H13ClOSi, calculated (gas phase, 298.15 K, machine-learned potential, ±1 kJ/mol)

{"isomer": "C=C[C@@H](O/C=C/[SiH3])c1ccc(Cl)cc1", "delta_h_relative_to_the_lowest_isomer_listed_kj_per_mol": 0.0}
{"isomer": "C=C[C@@H](O/C=C\\[SiH3])c1ccc(Cl)cc1", "delta_h_relative_to_the_lowest_isomer_listed_kj_per_mol": 5.3}